Calculated conformers (gas phase, atoms numbered as in the SMILES, hydrogens last, from a machine-learned potential, ±0.1 kcal/mol)

CC/C=C/C=N\C(F)(F)F:

| conformer | shape | ΔE (kcal/mol) |
| --- | --- | --- |
| 1 | C1-C2-C3-C4 -1°; C3-C4-C5-N6 180°; C5-N6-C7-F8 60° | 0.00 |
| 2 | C1-C2-C3-C4 118°; C3-C4-C5-N6 180°; C5-N6-C7-F8 61° | 0.23 |
| 3 | C1-C2-C3-C4 119°; C3-C4-C5-N6 40°; C5-N6-C7-F8 41° | 5.89 |
| 4 | C1-C2-C3-C4 1°; C3-C4-C5-N6 40°; C5-N6-C7-F8 40° | 5.93 |
| 5 | C1-C2-C3-C4 120°; C3-C4-C5-N6 -38°; C5-N6-C7-F8 -41° | 5.95 |

CC/C=C\C=N\C(F)(F)F:

| conformer | shape | ΔE (kcal/mol) |
| --- | --- | --- |
| 1 | C1-C2-C3-C4 118°; C3-C4-C5-N6 180°; C5-N6-C7-F8 0° | 0.00 |
| 2 | C1-C2-C3-C4 -93°; C3-C4-C5-N6 17°; C5-N6-C7-F8 119° | 2.02 |
| 3 | C1-C2-C3-C4 168°; C3-C4-C5-N6 9°; C5-N6-C7-F8 122° | 2.31 |
| 4 | C1-C2-C3-C4 1°; C3-C4-C5-N6 -179°; C5-N6-C7-F8 59° | 3.72 |

CC(=O)O[C@@H](CN)COC(F)(F)F:

| conformer | shape | ΔE (kcal/mol) |
| --- | --- | --- |
| 1 | C1-C2-O4-C5 177°; C2-O4-C5-C6 89°; O4-C5-C6-N7 64°; C5-C6-N7-H20 176°; O4-C5-C8-O9 71° | 0.00 |
| 2 | C1-C2-O4-C5 -178°; C2-O4-C5-C6 158°; O4-C5-C6-N7 -65°; C5-C6-N7-H20 -174°; O4-C5-C8-O9 -66° | 0.16 |
| 3 | C1-C2-O4-C5 -180°; C2-O4-C5-C6 82°; O4-C5-C6-N7 173°; C5-C6-N7-H20 -90°; O4-C5-C8-O9 -71° | 0.30 |
| 4 | C1-C2-O4-C5 175°; C2-O4-C5-C6 105°; O4-C5-C6-N7 -58°; C5-C6-N7-H20 66°; O4-C5-C8-O9 68° | 0.67 |
| 5 | C1-C2-O4-C5 -177°; C2-O4-C5-C6 95°; O4-C5-C6-N7 -53°; C5-C6-N7-H20 -178°; O4-C5-C8-O9 70° | 1.07 |

NC(=O)[C@@H]1C[C@@H]2CC[C@@H]3COCCC[C@]3(/C=N/O)[C@H]2C1:

| conformer | shape | ΔE (kcal/mol) |
| --- | --- | --- |
| 1 | H21-N1-C2-O3 -178°; N1-C2-C4-C5 -94°; C14-C15-C16-N17 110°; C16-N17-O18-H41 179°; C5 on C6 equatorial; C10 on C9 axial; C14 on C15 equatorial; C16 on C15 axial; C20 on C19 equatorial | 0.00 |
| 2 | H21-N1-C2-O3 -1°; N1-C2-C4-C5 -129°; C14-C15-C16-N17 110°; C16-N17-O18-H41 180°; C5 on C6 equatorial; C10 on C9 axial; C14 on C15 equatorial; C16 on C15 axial; C20 on C19 equatorial | 0.14 |
| 3 | H21-N1-C2-O3 -2°; N1-C2-C4-C5 -100°; C14-C15-C16-N17 -4°; C16-N17-O18-H41 -178°; C5 on C6 equatorial; C10 on C9 axial; C14 on C15 equatorial; C16 on C15 axial; C20 on C19 equatorial | 0.67 |
| 4 | H21-N1-C2-O3 -172°; N1-C2-C4-C5 -81°; C14-C15-C16-N17 138°; C16-N17-O18-H41 179° | 2.80 |
| 5 | H21-N1-C2-O3 -176°; N1-C2-C4-C5 67°; C14-C15-C16-N17 109°; C16-N17-O18-H41 180°; C5 on C6 equatorial; C10 on C9 axial; C14 on C15 equatorial; C16 on C15 axial; C20 on C19 equatorial | 3.02 |